## Reaction energies (calculated, isolated molecules, 298.15 K, ±0.5 to 1 kcal/mol)

reaction                                                                                           type                                             ΔH (kcal/mol)
COc1ccc(C(=C=O)CC2CCC2)cc1 + ClCl ⇌ COc1ccc(C(=C=O)CC2CCC2)c(Cl)c1 + Cl                            chlorination of the aromatic ring                -29.0
COc1ccc(C(=C=O)CCC#N)cc1 + O[N+](=O)[O-] ⇌ COc1ccc(C(=C=O)CCC#N)cc1[N+](=O)[O-] + O                nitration of the aromatic ring with nitric acid  -24.0
COc1ccc(C(=C=O)Cc2cccs2)cc1 + O[N+](=O)[O-] ⇌ COc1ccc(C(=C=O)Cc2cccs2)c([N+](=O)[O-])c1 + O        nitration of the aromatic ring with nitric acid  -26.4
COc1ccc(CC(=C=O)C(=O)O)cc1 + ClCl ⇌ COc1ccc(C(Cl)C(=C=O)C(=O)O)cc1 + Cl                            chlorination of a saturated carbon               -27.4
COc1ccc(CC(=C=O)c2ccccc2)cc1 + ClCl ⇌ COc1ccc(CC(=C=O)c2ccc(Cl)cc2)cc1 + Cl                        chlorination of the aromatic ring                -29.3
COc1ccc(CC=C=O)cc1 + ClCl ⇌ COc1ccc(CC=C=O)cc1Cl + Cl                                              chlorination of the aromatic ring                -27.7
CP(C)CC(=C=O)c1ccc(C(F)(F)F)cc1 + C ⇌ CCP(C)C + O=C=Cc1ccc(C(F)(F)F)cc1                            exchange of groups with methane                  4.0
CP(C)CC=C=O + C ⇌ CC=C=O + CP(C)C                                                                  exchange of groups with methane                  2.3
CS(=O)(=O)C(=C=O)CC1CC1 + C ⇌ CC(=C=O)S(C)(=O)=O + CC1CC1                                          exchange of groups with methane                  4.3
CS(=O)(=O)C(=C=O)CCC#N + ClCl ⇌ CS(=O)(=O)C(=C=O)CC(Cl)C#N + Cl                                    chlorination of a saturated carbon               -23.6
CS(=O)(=O)C(=C=O)Cc1ccc(Cl)cc1 + C ⇌ CCc1ccc(Cl)cc1 + CS(=O)(=O)C=C=O                              exchange of groups with methane                  5.6
CS(=O)(=O)C(=C=O)Cc1ccc([N+](=O)[O-])cc1 + ClCl ⇌ CS(=O)(=O)C(=C=O)Cc1ccc([N+](=O)[O-])cc1Cl + Cl  chlorination of the aromatic ring                -29.2